A distorted molecule, calculated positions (Å), displacements from the relaxed shape (Å), forces (meV/Å, ±9) and work on the way back, half of force times distance (meV). Atoms in the order of the SMILES, hydrogens last

**N[C@@](O)(CF)CBr**

{"atoms": ["N", "C", "O", "C", "F", "C", "Br", "H", "H", "H", "H", "H", "H", "H"],
 "positions": [[0.126, -1.215, -0.878], [0.024, -0.184, 0.124], [-0.414, -0.636, 1.389], [1.311, 0.241, 0.625], [1.432, 1.397, 1.233], [-0.844, 0.955, -0.385], [-2.694, 0.383, -0.601], [-0.796, -1.49, -1.195], [0.564, -2.032, -0.474], [-1.357, -0.821, 1.326], [2.053, -0.453, 0.753], [1.848, 0.692, -0.602], [-0.861, 1.767, 0.331], [-0.518, 1.294, -1.362]],
 "displacements": [[0.0, 0.0, 0.0], [0.0, 0.0, 0.0], [0.0, 0.0, 0.0], [-0.124, -0.104, 0.284], [0.0, 0.0, 0.0], [0.0, 0.0, 0.0], [0.0, 0.0, 0.0], [0.0, 0.0, 0.0], [0.0, 0.0, 0.0], [0.0, 0.0, 0.0], [0.0, 0.0, 0.0], [0.0, 0.0, 0.0], [0.0, 0.0, 0.0], [0.0, 0.0, 0.0]],
 "forces": [[277.0, 189.0, 211.0], [-1532.0, -928.0, 881.0], [-1984.0, -798.0, 650.0], [3598.0, 3840.0, -8773.0], [-664.0, 1097.0, 2664.0], [185.0, 139.0, -61.0], [92.0, -21.0, 43.0], [-1.0, 72.0, 50.0], [-1.0, -12.0, -21.0], [-180.0, -131.0, 249.0], [1288.0, -1925.0, 1563.0], [-1084.0, -1540.0, 2504.0], [-25.0, 33.0, -3.0], [30.0, -15.0, 43.0]],
 "work": [[0.0], [0.0], [0.0], [1669.0], [0.0], [0.0], [0.0], [0.0], [0.0], [0.0], [0.0], [0.0], [0.0], [0.0]]}

Sum of the work: 1669 meV. Energy above the relaxed shape: 2122 meV